Geometry and vibrations, computed (gas phase, Å, at the energy minimum):

C=C(C)C[C@@H](CC#N)C(=O)O, C8H11NO2:

Harmonic vibrations (cm^-1): 39, 60, 66, 107, 130, 164, 205, 226, 276, 358, 367, 410, 432, 438, 536, 540, 620, 634, 711, 762, 793, 850, 903, 934, 949, 964, 994, 1035, 1063, 1081, 1121, 1172, 1208, 1243, 1286, 1316, 1320, 1350, 1390, 1421, 1426, 1458, 1468, 1486, 1500, 1508, 1702, 1808, 2299, 3031, 3050, 3059, 3082, 3092, 3108, 3129, 3131, 3143, 3234, 3771
Zero-point energy: 4.895 eV
Entropy at 298.15 K (vibrations below 60 cm^-1 counted as 60): 450.9 J/(mol K)
Rotational constants (GHz): 1.351, 0.930, 0.662

22
C=C(C)C[C@@H](CC#N)C(=O)O C8H11NO2
H 0.45 -0.69 -2.56
N 0.15 -0.51 3.62
C 0.86 -0.98 -0.47
C -1.07 0.39 0.51
C -1.31 1.36 -0.62
C 1.12 -0.30 -1.79
H -2.06 0.23 0.96
H 2.15 -0.46 -2.11
H -0.56 2.01 1.86
H -0.63 -1.66 0.89
O -0.85 2.47 -0.71
C -0.15 1.05 1.54
H -2.26 1.53 -2.22
O -2.15 0.85 -1.55
H 2.85 -1.57 -0.14
H 0.95 0.78 -1.73
H 0.82 1.24 1.10
C 0.02 0.19 2.71
C 1.83 -1.56 0.23
H 1.64 -2.04 1.18
C -0.56 -0.98 0.04
H -1.24 -1.35 -0.73

CN[C@@]1(C)NCC[C@@]1(C(=O)Nc1ncsn1)[C@](O)(S)NO, C10H18N6O3S2:

Harmonic vibrations (cm^-1): 25, 31, 54, 73, 86, 107, 126, 143, 159, 166, 184, 203, 220, 237, 243, 256, 271, 290, 302, 306, 337, 355, 376, 394, 404, 408, 416, 439, 487, 507, 537, 576, 616, 646, 662, 702, 705, 734, 748, 785, 794, 812, 828, 835, 845, 853, 866, 871, 883, 896, 912, 942, 969, 985, 998, 1012, 1015, 1040, 1077, 1094, 1104, 1113, 1132, 1152, 1160, 1183, 1200, 1206, 1238, 1252, 1270, 1296, 1315, 1330, 1352, 1365, 1404, 1420, 1430, 1449, 1450, 1475, 1489, 1491, 1494, 1508, 1513, 1520, 1522, 1537, 1596, 1635, 1759, 2710, 3040, 3043, 3056, 3102, 3121, 3122, 3130, 3135, 3139, 3145, 3157, 3233, 3433, 3500, 3512, 3523, 3621
Zero-point energy: 8.426 eV
Entropy at 298.15 K (vibrations below 60 cm^-1 counted as 60): 615.0 J/(mol K)
Rotational constants (GHz): 0.446, 0.184, 0.173

39
CN[C@@]1(C)NCC[C@@]1(C(=O)Nc1ncsn1)[C@](O)(S)NO C10H18N6O3S2
N 2.27 3.01 -1.99
H -1.94 -0.18 1.71
H -2.67 1.79 -0.01
H -1.42 -2.15 0.78
H -0.20 2.07 -0.07
C 0.83 0.06 1.77
H 3.62 4.46 -2.70
C 0.85 0.59 -1.01
O -2.57 0.55 1.46
N 1.37 4.00 -0.09
C -1.68 0.18 -0.72
H 2.10 -1.47 0.25
N 1.24 -1.96 0.48
H -0.35 -1.82 3.48
C -0.09 -1.65 -1.52
N -1.93 1.18 0.34
C 1.43 2.98 -0.91
N -0.93 -1.59 1.47
H -1.07 -2.06 -1.75
O -2.66 -0.82 -0.69
N 0.58 1.90 -0.69
S -1.81 1.07 -2.33
O 1.90 0.22 -1.49
C 2.89 4.16 -1.96
H -1.50 -3.01 2.88
C -0.24 -0.41 -0.61
S 2.41 5.14 -0.65
H 0.11 0.84 2.01
H -3.01 0.54 -2.58
H -3.15 -0.65 0.13
H 1.13 -0.44 2.68
H 0.39 -1.37 -2.44
H 0.18 -3.52 -0.42
C 0.23 -0.97 0.82
H 0.22 -3.12 2.42
C 0.77 -2.65 -0.72
H 1.71 0.53 1.33
C -0.61 -2.44 2.62
H 1.62 -3.01 -1.29

CCc1ccc(-c2ccc(N)cc2)o1, C12H13NO:

Harmonic vibrations (cm^-1): 24, 53, 75, 102, 137, 195, 212, 275, 287, 327, 348, 379, 404, 413, 480, 514, 600, 628, 648, 650, 671, 701, 736, 787, 794, 826, 833, 843, 850, 938, 954, 956, 972, 1004, 1030, 1033, 1062, 1092, 1096, 1108, 1146, 1200, 1227, 1254, 1290, 1308, 1319, 1323, 1358, 1365, 1397, 1415, 1471, 1484, 1505, 1514, 1544, 1607, 1631, 1651, 1660, 1676, 3040, 3045, 3094, 3123, 3130, 3172, 3173, 3192, 3207, 3253, 3266, 3566, 3669
Zero-point energy: 6.094 eV
Entropy at 298.15 K (vibrations below 60 cm^-1 counted as 60): 467.3 J/(mol K)
Rotational constants (GHz): 1.924, 0.326, 0.284

27
CCc1ccc(-c2ccc(N)cc2)o1 C12H13NO
H -3.95 3.19 1.17
C 1.65 -1.47 -0.99
C 0.78 -0.69 -0.22
H -3.96 2.01 -0.14
C -3.34 2.47 0.63
C 2.13 -2.89 0.91
C 0.59 -1.04 1.12
C -0.87 2.07 -2.02
H 2.98 -3.14 -1.05
H 1.81 -1.22 -2.03
H 1.10 -2.37 2.71
C 2.32 -2.55 -0.44
C 0.08 0.44 -0.82
H -0.08 -0.45 1.73
H -2.43 3.92 -0.69
H -1.17 2.72 -2.82
H -1.54 3.65 0.79
H 3.62 -4.26 0.99
H -3.04 1.70 1.33
C -1.25 2.20 -0.72
O -0.68 1.21 0.03
H 0.47 0.53 -2.96
C 1.26 -2.12 1.67
C -2.12 3.15 0.01
H 2.87 -3.98 2.45
N 2.76 -4.01 1.45
C -0.01 0.93 -2.08

CC(C)[C@@H]1CNCCO1, C7H15NO:

Harmonic vibrations (cm^-1): 64, 123, 181, 225, 240, 262, 323, 345, 412, 422, 446, 474, 519, 586, 805, 846, 878, 906, 933, 957, 968, 980, 996, 1087, 1101, 1127, 1144, 1166, 1185, 1190, 1212, 1237, 1281, 1287, 1317, 1346, 1358, 1375, 1395, 1405, 1414, 1422, 1437, 1486, 1493, 1495, 1497, 1500, 1503, 1513, 1524, 2945, 2962, 2965, 3006, 3028, 3030, 3035, 3086, 3099, 3101, 3106, 3111, 3121, 3141, 3542
Zero-point energy: 5.992 eV
Entropy at 298.15 K (vibrations below 60 cm^-1 counted as 60): 391.2 J/(mol K)
Rotational constants (GHz): 3.053, 1.138, 0.883

24
CC(C)[C@@H]1CNCCO1 C7H15NO
H 0.85 -0.88 0.46
H 0.25 -0.20 2.66
H -2.61 -1.61 1.02
C -0.42 0.55 2.21
H 2.59 1.47 -1.86
N -1.70 -1.17 1.14
C 0.18 -0.11 0.04
H 0.12 1.22 -1.61
H -0.43 1.43 2.85
C -1.80 -0.04 2.06
H -0.04 -1.02 -2.64
C 0.79 0.44 -1.24
C 0.92 -0.64 -2.31
O 0.09 0.97 0.96
H 2.84 0.31 -0.56
H -1.84 0.02 -0.64
C -1.19 -0.73 -0.15
H 1.51 -1.48 -1.93
H 2.07 1.86 -0.22
H 1.44 -0.24 -3.18
C 2.15 1.07 -0.95
H -1.12 -1.60 -0.81
H -2.17 -0.39 3.02
H -2.48 0.75 1.69